Relaxed molecules, computed positions (Å). Atoms in the order of the SMILES, hydrogens last

atom  x (Å)   y (Å)   z (Å)
Si1   1.820   3.873   -2.231
C2    1.287   2.366   -1.286
C3    0.993   2.225   0.092
C4    0.654   0.900   0.266
C5    0.279   0.110   1.484
C6    -0.527  -1.119  1.149
C7    0.060   -2.382  1.165
C8    -0.675  -3.512  0.817
C9    -2.008  -3.388  0.447
C10   -2.603  -2.129  0.427
C11   -1.866  -1.004  0.772
N12   0.755   0.335   -0.958
N13   1.131   1.194   -1.918
H14   3.142   3.667   -2.850
H15   0.847   4.211   -3.286
H16   1.905   4.995   -1.275
H17   1.025   2.986   0.852
H18   -0.286  0.760   2.153
H19   1.184   -0.186  2.017
H20   1.098   -2.482  1.457
H21   -0.206  -4.485  0.837
H22   -2.581  -4.264  0.178
H23   -3.641  -2.026  0.141
H24   -2.329  -0.026  0.748
H25   0.541   -0.617  -1.199

Bonds of each atom but hydrogen, with their lengths:
Si1: C2 1.857, H14 1.474, H15 1.474, H16 1.476
C2: Si1 1.857, C3 1.416, N13 1.341
C3: C2 1.416, C4 1.379, H17 1.076
C4: C3 1.379, C5 1.499, N12 1.352
C5: C4 1.499, C6 1.507, H18 1.091, H19 1.091
C6: C5 1.507, C7 1.393, C11 1.396
C7: C6 1.393, C8 1.392, H20 1.083
C8: C7 1.392, C9 1.389, H21 1.080
C9: C8 1.389, C10 1.393, H22 1.081
C10: C9 1.393, C11 1.388, H23 1.082
C11: C6 1.396, C10 1.388, H24 1.082
N12: C4 1.352, N13 1.342, H25 1.005
N13: C2 1.341, N12 1.342

Aromatic bonds: C2:C3, C2:N13, C3:C4, C4:N12, C6:C7, C6:C11, C7:C8, C8:C9, C9:C10, C10:C11, N12:N13

SMILES: [SiH3]c1cc(Cc2ccccc2)[nH]n1

---

atom  x (Å)   y (Å)   z (Å)
C1    1.121   0.589   -0.796
C2    -0.023  0.021   -0.036
C3    -1.381  0.051   -0.224
N4    -1.990  -0.638  0.782
N5    -1.081  -1.097  1.588
N6    0.109   -0.701  1.100
H7    1.793   -0.194  -1.146
H8    1.697   1.284   -0.186
H9    0.751   1.128   -1.664
H10   -1.944  0.520   -1.009
H11   0.946   -0.961  1.589

Bonds of each atom but hydrogen, with their lengths:
C1: C2 1.486, H7 1.090, H8 1.089, H9 1.087
C2: C1 1.486, C3 1.371, N6 1.352
C3: C2 1.371, N4 1.363, H10 1.074
N4: C3 1.363, N5 1.299
N5: N4 1.299, N6 1.346
N6: C2 1.352, N5 1.346, H11 1.004

Aromatic bonds: C2:C3, C2:N6, C3:N4, N4:N5, N5:N6

SMILES: Cc1cnn[nH]1